# Dissociation curves (computed, isolated molecules, molecules kept rigid in the shapes that they have in contact, zero with the same shapes far apart, from a machine-learned potential, ±0.4 kJ/mol)

## OCCCCBr and CC#N (acetonitrile), Br···C

| distance (Å) | energy (kJ/mol) |
| --- | --- |
| 3.18 | -33.2 |
| 3.38 | -40.3 |
| 3.58 | -42.1 |
| 3.78 | -40.9 |
| 3.98 | -38.0 |
| 4.28 | -32.3 |
| 4.58 | -26.4 |
| 5.08 | -17.8 |
| 5.58 | -11.6 |
| 6.58 | -4.9 |
| 7.58 | -2.2 |
| 9.58 | -0.6 |

## C[C@@H](Cl)C1CC1 and CF (fluoromethane), Cl···C

| distance (Å) | energy (kJ/mol) |
| --- | --- |
| 3.48 | -7.6 |
| 3.68 | -12.3 |
| 3.88 | -13.4 |
| 4.08 | -12.7 |
| 4.28 | -11.4 |
| 4.58 | -9.1 |
| 4.88 | -7.0 |
| 5.38 | -4.5 |
| 5.88 | -3.0 |
| 6.88 | -1.4 |
| 7.88 | -0.7 |
| 9.88 | -0.3 |

## CO (methanol) and Br (hydrogen bromide), O···Br

| distance (Å) | energy (kJ/mol) |
| --- | --- |
| 2.87 | -9.2 |
| 3.07 | -21.7 |
| 3.27 | -24.4 |
| 3.47 | -22.9 |
| 3.67 | -19.8 |
| 3.97 | -14.9 |
| 4.27 | -10.9 |
| 4.77 | -6.5 |
| 5.27 | -4.0 |
| 6.27 | -1.7 |
| 7.27 | -0.9 |
| 9.27 | -0.3 |

## CC(C)(C)CO and CS (methanethiol), H···S

| distance (Å) | energy (kJ/mol) |
| --- | --- |
| 2.03 | -8.9 |
| 2.23 | -18.9 |
| 2.43 | -21.1 |
| 2.63 | -19.9 |
| 2.83 | -17.3 |
| 3.13 | -13.2 |
| 3.43 | -9.8 |
| 3.93 | -5.8 |
| 4.43 | -3.6 |
| 5.43 | -1.5 |
| 6.43 | -0.7 |
| 8.43 | -0.2 |

## CC(=O)/C=C/F and CC#N (acetonitrile), O···C

| distance (Å) | energy (kJ/mol) |
| --- | --- |
| 2.82 | -9.3 |
| 3.02 | -18.8 |
| 3.22 | -20.9 |
| 3.42 | -19.8 |
| 3.62 | -17.5 |
| 3.92 | -13.9 |
| 4.22 | -10.8 |
| 4.72 | -7.2 |
| 5.22 | -5.0 |
| 6.22 | -2.6 |
| 7.22 | -1.6 |
| 9.22 | -0.7 |

## F[C@@H]1CSCS1 and Fc1ccccc1 (fluorobenzene), S···C

| distance (Å) | energy (kJ/mol) |
| --- | --- |
| 3.48 | -8.8 |
| 3.68 | -18.5 |
| 3.88 | -20.7 |
| 4.08 | -19.4 |
| 4.28 | -17.0 |
| 4.58 | -13.0 |
| 4.88 | -9.7 |
| 5.38 | -5.9 |
| 5.88 | -3.7 |
| 6.88 | -1.6 |
| 7.88 | -0.9 |
| 9.88 | -0.3 |